**Effects of one substituent (calculated, gas phase, 298.15 K, ±2 kJ/mol)**

**Bond dissociation enthalpy**

substituent,molecule,product,bond dissociation enthalpy (kJ/mol)
H,C=C(C)C(=O)CCC=O,C=C(C)C(=O)C[CH]C=O + [H],384
4-aminophenyl,C=C(C)C(=O)CCC(=O)c1ccc(N)cc1,C=C(C)C(=O)C[CH]C(=O)c1ccc(N)cc1 + [H],389
4-pyridyl,C=C(C)C(=O)CCC(=O)c1ccncc1,C=C(C)C(=O)C[CH]C(=O)c1ccncc1 + [H],387
chloro,C=C(C)C(=O)CCC(=O)Cl,C=C(C)C(=O)C[CH]C(=O)Cl + [H],394
4-methoxyphenyl,C=C(C)C(=O)CCC(=O)c1ccc(OC)cc1,C=C(C)C(=O)C[CH]C(=O)c1ccc(OC)cc1 + [H],389
carboxy,C=C(C)C(=O)CCC(=O)C(=O)O,C=C(C)C(=O)C[CH]C(=O)C(=O)O + [H],383

**Proton affinity**

substituent,molecule,product,proton affinity (kJ/mol)
amino,Nc1ccnc(N)n1,Nc1ccnc(N)[nH+]1,928
methylthio,CSc1nccc(N)n1,CSc1nccc(N)[nH+]1,931
ethyl,CCc1nccc(N)n1,CCc1nccc(N)[nH+]1,935
carbamoyl,NC(=O)c1nccc(N)n1,NC(=O)c1nccc(N)[nH+]1,944
hydroxy,Nc1ccnc(O)n1,Nc1ccnc(O)[nH+]1,917
methyl,Cc1nccc(N)n1,Cc1nccc(N)[nH+]1,930
dimethylamino,CN(C)c1nccc(N)n1,CN(C)c1nccc(N)[nH+]1,954
vinyl,C=Cc1nccc(N)n1,C=Cc1nccc(N)[nH+]1,930

substituent,molecule,product,proton affinity (kJ/mol)
methoxy,COc1cccc(C2CC2)n1,COc1cccc(C2CC2)[nH+]1,950
vinyl,C=Cc1cccc(C2CC2)n1,C=Cc1cccc(C2CC2)[nH+]1,957
acetyl,CC(=O)c1cccc(C2CC2)n1,CC(=O)c1cccc(C2CC2)[nH+]1,952
isopropyl,CC(C)c1cccc(C2CC2)n1,CC(C)c1cccc(C2CC2)[nH+]1,975
formyl,O=Cc1cccc(C2CC2)n1,O=Cc1cccc(C2CC2)[nH+]1,942
aminomethyl,NCc1cccc(C2CC2)n1,NCc1cccc(C2CC2)[nH+]1,994
carbamoyl,NC(=O)c1cccc(C2CC2)n1,NC(=O)c1cccc(C2CC2)[nH+]1,944
hydroxy,Oc1cccc(C2CC2)n1,Oc1cccc(C2CC2)[nH+]1,933